**Bonds broken and formed (computed, gas phase, 298.15 K, bond dissociation enthalpies in kcal/mol, machine-learned potential, ±0.5 kcal/mol)**

CC(=O)CCC1CC1 + OO → CO + O=C(O)CCC1CC1
Broken: C-C in CC(=O)CCC1CC1 84.4, O-O in OO 50.1
Formed: C-O in CO 91.8, C-O in O=C(O)CCC1CC1 109.5
ΔH = 134.5 - 201.3 = -66.8 kcal/mol

C1CNOC1 + N → NC1CCNO1 + [H][H]
Broken: C-H in C1CNOC1 93.9, N-H in N 107.2
Formed: C-N in NC1CCNO1 89.1, H-H in [H][H] 104.1
ΔH = 201.1 - 193.2 = 7.9 kcal/mol